# Geometry (computed, gas phase, Å, at the energy minimum)

28
C7H13BrO5S2
H 1.945 0.324 -0.817
C 2.660 0.761 2.001
C 0.416 1.319 0.361
O -2.930 -1.723 1.066
H 2.170 -0.125 2.394
S 1.461 2.007 1.639
O 2.147 3.124 1.059
C -2.625 -2.582 -1.383
O 0.641 2.181 2.801
O -0.825 -2.901 0.465
H -1.844 -2.717 -2.124
C -1.183 -0.425 -0.334
H -2.025 0.251 -0.522
H 0.387 -0.730 1.061
H 1.624 1.999 -1.303
C 1.168 1.078 -0.946
H -0.936 0.270 1.691
H -3.371 -1.863 -1.709
Br 1.040 0.133 -3.629
H -0.298 2.139 0.226
H 3.246 0.542 1.113
C 0.173 0.553 -1.959
H 3.294 1.206 2.764
S -1.897 -2.018 0.118
O -0.437 -0.637 -1.517
H -3.097 -3.530 -1.134
H -0.588 1.300 -2.200
C -0.319 0.065 0.817

Structure: CS(=O)(=O)[C@H]1C[C@@H](Br)O[C@@H](S(C)(=O)=O)C1

36
C8H14N4O8S2
H 3.028 -0.994 -1.940
H 0.947 1.946 2.193
C 0.034 -0.061 -1.728
H 2.605 0.285 -2.962
O 2.502 2.219 -1.220
O -0.878 1.056 4.044
O 3.288 0.410 0.301
H -3.061 -0.081 2.769
N 0.739 -0.688 0.559
S 2.551 0.848 -0.840
O -2.886 0.833 -1.304
C -1.092 -1.066 -1.575
C -2.179 -0.831 -2.575
C 0.067 1.499 0.223
N 3.080 0.004 -2.113
H -3.584 1.489 -1.372
H 1.996 -1.789 2.410
H -2.262 -1.437 -3.465
O 1.778 -2.246 -0.695
N 1.992 -2.354 1.579
H -1.615 -0.956 2.192
H 0.471 2.454 -0.092
C 1.577 -1.804 0.427
O 0.314 0.443 -2.787
C -2.202 -0.045 2.102
H -1.485 -1.036 -0.563
H -2.525 0.139 1.081
H -0.636 -2.047 -1.716
C 0.284 1.228 1.711
N -3.072 0.074 -2.476
C 0.801 0.335 -0.461
H -0.991 1.470 -0.036
O 0.865 -0.058 1.843
S -1.237 1.314 2.684
H 2.668 -3.090 1.491
O -1.880 2.541 2.315

Structure: CS(=O)(=O)[C@@H]1C[C@@](C(=O)C/C=N\O)(S(N)(=O)=O)N(C(N)=O)O1

36
C8H14N4O8S2
H -2.268 1.593 -0.399
H -1.760 0.250 3.786
S 3.496 0.370 1.441
C 0.128 -0.049 -0.183
H 3.625 2.621 1.838
O -4.442 -1.223 -2.912
H -0.534 -2.699 -1.927
H -4.758 -0.477 -3.428
O -1.383 -1.759 0.497
H 1.647 -1.337 -1.094
C -0.995 0.504 1.957
N 0.180 0.304 1.221
N -0.912 0.167 3.257
C -1.028 -1.728 -1.860
N -3.084 -0.948 -2.761
C 2.144 -0.732 0.943
O 4.419 0.351 0.342
H -2.276 0.907 -1.978
O 1.053 -0.660 1.834
H -3.037 -2.755 -1.783
H 2.145 0.336 -0.958
H -0.574 -1.056 -2.583
C -2.491 -1.887 -2.138
C 2.787 1.974 1.585
H 2.054 1.963 2.387
C -0.832 -1.230 -0.435
N -1.847 1.558 -1.325
H 2.332 2.277 0.646
O 3.907 -0.065 2.742
O 0.215 1.062 -2.542
C 1.592 -0.457 -0.458
O -1.947 1.060 1.438
H 2.592 -1.719 1.060
O 0.293 2.526 -0.540
H -0.191 -0.454 3.571
S -0.252 1.415 -1.240

Structure: CS(=O)(=O)[C@@H]1C[C@](C(=O)C/C=N/O)(S(N)(=O)=O)N(C(N)=O)O1

24
C6H12N2O3S
H 1.686 2.777 1.982
C -0.672 -1.083 -0.893
O 1.489 -2.106 -0.922
N -0.193 -3.249 -1.897
C 0.619 2.653 2.142
H -0.888 0.982 -1.517
O 0.232 3.303 -0.356
H 0.408 1.839 2.827
N 0.346 -0.258 1.109
H 0.428 -4.001 -2.135
H 0.177 3.585 2.487
C 0.313 -2.174 -1.244
H -1.722 -0.475 0.896
S -0.159 2.304 0.599
H 1.148 -0.877 1.097
H 0.634 0.258 -2.037
H 1.647 0.950 -0.028
H -1.147 -3.284 -2.194
C -0.814 -1.019 0.643
H -1.632 -1.250 -1.380
C 0.584 0.752 0.088
H -0.838 -1.997 1.119
C -0.091 0.299 -1.230
O -1.556 2.072 0.845

Structure: CS(=O)(=O)[C@@H]1C[C@@H](C(N)=O)CN1

38
C12H17ClN2O4S2
S 2.817 -0.755 -1.598
H 0.254 1.014 -0.409
H 1.779 -2.885 -1.729
N 1.206 -2.188 0.154
C -2.614 -0.053 -0.747
C 2.193 -2.352 -0.875
O -5.168 2.209 -2.084
C 2.305 0.383 -0.301
H 5.631 0.682 1.401
O 2.964 1.398 2.018
O 3.401 -1.017 1.674
C -3.471 1.027 -0.893
H 2.488 1.379 -0.705
H 5.273 -0.056 -0.192
H -0.217 -2.330 2.136
H 0.743 0.481 1.190
N -3.778 1.863 0.095
Cl -2.789 2.094 -3.262
C -2.334 0.598 1.530
H -0.009 -1.219 -1.208
H -1.472 -2.320 0.284
H -4.411 0.479 -2.775
C -1.031 -1.393 0.662
C 0.245 -1.133 -0.149
S 3.374 0.327 1.155
C -2.021 -0.274 0.491
H -3.480 2.333 2.074
H -1.900 0.458 2.508
H -5.025 2.673 -1.242
C -4.113 1.361 -2.218
C -3.214 1.642 1.286
H 4.966 1.693 0.090
H -2.405 -0.694 -1.594
O -0.733 -1.526 2.037
C 4.980 0.700 0.529
H 3.040 -2.898 -0.473
H 1.697 -1.956 1.012
C 0.828 0.257 0.124

Structure: CS(=O)(=O)[C@@H]1C[C@H]([C@@H](O)c2ccnc([C@@H](O)Cl)c2)NCS1

38
C12H17ClN2O4S2
H 5.367 -0.536 1.021
N -2.512 0.161 -3.465
C -1.566 1.076 -3.241
C -0.111 0.002 0.950
H 1.259 -0.579 3.926
H 4.677 -0.710 2.672
H 3.008 -1.027 -0.014
C -3.032 -0.456 -2.407
O -2.269 0.941 1.415
H -1.162 1.570 -4.115
H 0.820 1.026 2.450
C 0.787 -0.899 3.003
H 0.956 -0.480 -0.864
H 0.036 -1.659 3.214
H -4.882 -1.523 -2.012
C -2.651 -0.199 -1.097
S 3.454 0.799 1.336
H -1.870 0.816 2.286
S 2.056 -1.792 1.977
C 4.920 -0.023 1.868
O 3.776 1.616 0.200
C -4.077 -1.494 -2.739
H -0.357 2.164 -1.846
H -3.904 -0.857 -4.493
H -3.115 -0.718 -0.272
H 1.351 1.097 -0.211
O 2.846 1.415 2.487
H -0.566 -0.990 0.881
C -1.115 1.402 -1.971
N 0.190 0.236 2.358
Cl -3.263 -3.129 -2.540
O -4.583 -1.340 -3.993
H -0.726 2.021 0.560
C -1.664 0.750 -0.869
C 1.136 0.061 0.064
H 5.576 0.771 2.217
C 2.389 -0.534 0.736
C -1.178 1.021 0.528

Structure: CS(=O)(=O)[C@@H]1C[C@H]([C@H](O)c2ccnc([C@@H](O)Cl)c2)NCS1